**Conformers of O=C(O)C(=S)Cc1ccncc1, computed (isolated molecules, atoms numbered as in the SMILES, hydrogens last, machine-learned potential, ±0.4 kJ/mol)**

conformer,shape,ΔE (kJ/mol)
1,O1-C2-O3-H13 -179°; O1-C2-C4-S5 175°; C2-C4-C6-C7 -82°; C4-C6-C7-C8 -85°,0.00
2,O1-C2-O3-H13 -179°; O1-C2-C4-S5 175°; C2-C4-C6-C7 -84°; C4-C6-C7-C8 -91°,0.10
3,O1-C2-O3-H13 1°; O1-C2-C4-S5 -151°; C2-C4-C6-C7 73°; C4-C6-C7-C8 -100°,7.29